## Conformers, calculated (isolated molecules, atoms numbered as in the SMILES, hydrogens last, machine-learned potential, ±0.4 kJ/mol)

### COC(=O)C(F)(F)C(C)(C)c1cnco1

conformer: shape, ΔE (kJ/mol)
- 1: C1-O2-C3-O4 -3°; O2-C3-C5-F6 142°; C3-C5-C8-C9 171°; C5-C8-C11-C12 -104°, 0.0
- 2: C1-O2-C3-O4 2°; O2-C3-C5-F6 -29°; C3-C5-C8-C9 66°; C5-C8-C11-C12 -99°, 1.6
- 3: C1-O2-C3-O4 -1°; O2-C3-C5-F6 160°; C3-C5-C8-C9 70°; C5-C8-C11-C12 -103°, 4.8
- 4: C1-O2-C3-O4 0°; O2-C3-C5-F6 -138°; C3-C5-C8-C9 -54°; C5-C8-C11-C12 -98°, 6.7
- 5: C1-O2-C3-O4 0°; O2-C3-C5-F6 -26°; C3-C5-C8-C9 62°; C5-C8-C11-C12 -3°, 10.1

### C[Si](C)(C)[C@H]1CC[C@@H](C(N)=O)C1=O

- 1: C1-Si2-C5-C6 176°; C7-C8-C9-N10 173°; C8-C9-N10-H29 -22°; hydrogen bond N10-H···O13 2.07 Å, 0.0
- 2: C1-Si2-C5-C6 49°; C7-C8-C9-N10 178°; C8-C9-N10-H29 -17°, 2.0

### C=CC/C=C/C(=O)CCc1ccccc1

- 1: C1-C2-C3-C4 11°; C2-C3-C4-C5 -116°; C4-C5-C6-O7 -173°; C5-C6-C8-C9 -119°; C6-C8-C9-C10 66°, 0.0
- 2: C1-C2-C3-C4 123°; C2-C3-C4-C5 -113°; C4-C5-C6-O7 -166°; C5-C6-C8-C9 -106°; C6-C8-C9-C10 69°, 2.5
- 3: C1-C2-C3-C4 -117°; C2-C3-C4-C5 -117°; C4-C5-C6-O7 -180°; C5-C6-C8-C9 180°; C6-C8-C9-C10 -180°, 3.8
- 4: C1-C2-C3-C4 117°; C2-C3-C4-C5 117°; C4-C5-C6-O7 -179°; C5-C6-C8-C9 163°; C6-C8-C9-C10 -74°, 3.9
- 5: C1-C2-C3-C4 -117°; C2-C3-C4-C5 8°; C4-C5-C6-O7 179°; C5-C6-C8-C9 -179°; C6-C8-C9-C10 180°, 4.5

### C=CC/C=C\C(=O)CCc1ccccc1

- 1: C1-C2-C3-C4 -112°; C2-C3-C4-C5 -91°; C4-C5-C6-O7 16°; C5-C6-C8-C9 -179°; C6-C8-C9-C10 179°, 0.0
- 2: C1-C2-C3-C4 -114°; C2-C3-C4-C5 -89°; C4-C5-C6-O7 15°; C5-C6-C8-C9 177°; C6-C8-C9-C10 178°, 0.1
- 3: C1-C2-C3-C4 -114°; C2-C3-C4-C5 -116°; C4-C5-C6-O7 -34°; C5-C6-C8-C9 -134°; C6-C8-C9-C10 62°, 0.6
- 4: C1-C2-C3-C4 -115°; C2-C3-C4-C5 99°; C4-C5-C6-O7 -6°; C5-C6-C8-C9 -178°; C6-C8-C9-C10 -177°, 3.0

### C=CC[C@H](C#N)S(C)(=O)=O

- 1: C1-C2-C3-C4 -116°; C2-C3-C4-C5 -63°; C3-C4-S7-C8 176°, 0.0
- 2: C1-C2-C3-C4 119°; C2-C3-C4-C5 53°; C3-C4-S7-C8 83°, 0.9
- 3: C1-C2-C3-C4 -115°; C2-C3-C4-C5 -63°; C3-C4-S7-C8 72°, 2.4
- 4: C1-C2-C3-C4 112°; C2-C3-C4-C5 -67°; C3-C4-S7-C8 72°, 3.0
- 5: C1-C2-C3-C4 -97°; C2-C3-C4-C5 64°; C3-C4-S7-C8 88°, 4.9

### CS(=O)(=O)[C@H](N)Cc1ccc(C(F)(F)F)cc1

- 1: C1-S2-C5-N6 -157°; S2-C5-N6-H22 -67°; S2-C5-C7-C8 -64°; C5-C7-C8-C9 -70°; C10-C11-C12-F13 83°, 0.0
- 2: C1-S2-C5-N6 -60°; S2-C5-N6-H22 -65°; S2-C5-C7-C8 -175°; C5-C7-C8-C9 -98°; C10-C11-C12-F13 -92°, 2.3
- 3: C1-S2-C5-N6 62°; S2-C5-N6-H22 62°; S2-C5-C7-C8 -170°; C5-C7-C8-C9 -98°; C10-C11-C12-F13 -89°, 2.8
- 4: C1-S2-C5-N6 48°; S2-C5-N6-H22 54°; S2-C5-C7-C8 69°; C5-C7-C8-C9 -101°; C10-C11-C12-F13 -153°, 4.9